**Deprotonation enthalpies of CC(C)c1cc2cccc(F)c2[nH]1 (calculated, gas phase, 298.15 K, ±0.02 eV)**

| ion formed | atom | deprotonation enthalpy (eV) |
| --- | --- | --- |
| CC(C)c1cc2cccc(F)c2[n-]1 | N | 14.963 |